**Calculated conformers (gas phase, atoms numbered as in the SMILES, hydrogens last, ±0.4 kJ/mol)**

**formylcyclobutane (O=CC1CCC1)**

conformer: shape | energy above the lowest (kJ/mol)
1: O1-C2-C3-C4 -5° | 0.00
2: O1-C2-C3-C4 167° | 6.64

**O=C[C@H]1CC[C@H]1B(O)O**

1: O1-C2-C3-C4 -100°; C5-C6-B7-O8 -101°; C6-B7-O8-H17 176°; C6-B7-O9-H18 5°; hydrogen bond O9-H···O1 1.79 Å | 0.00
2: O1-C2-C3-C4 -105°; C5-C6-B7-O8 30°; C6-B7-O8-H17 177°; C6-B7-O9-H18 -178° | 16.07
3: O1-C2-C3-C4 -98°; C5-C6-B7-O8 -18°; C6-B7-O8-H17 9°; C6-B7-O9-H18 -5° | 19.64
4: O1-C2-C3-C4 143°; C5-C6-B7-O8 30°; C6-B7-O8-H17 177°; C6-B7-O9-H18 -177° | 26.62

**O=C[C@H]1CC[C@@H]1B(O)O**

1: O1-C2-C3-C4 -138°; C5-C6-B7-O8 15°; C6-B7-O8-H17 -179°; C6-B7-O9-H18 -1°; hydrogen bond O9-H···O1 2.08 Å | 0.00
2: O1-C2-C3-C4 -137°; C5-C6-B7-O8 -163°; C6-B7-O8-H17 -1°; C6-B7-O9-H18 1°; hydrogen bond O8-H···O1 2.11 Å | 10.27
3: O1-C2-C3-C4 3°; C5-C6-B7-O8 -92°; C6-B7-O8-H17 177°; C6-B7-O9-H18 -177° | 24.67
4: O1-C2-C3-C4 133°; C5-C6-B7-O8 114°; C6-B7-O8-H17 -178°; C6-B7-O9-H18 178° | 27.65

**O=C[C@H]1CC[C@H]1Br**

1: O1-C2-C3-C4 5° | 0.00
2: O1-C2-C3-C4 19° | 5.00

**O=C[C@H]1CC[C@@H]1Br**

1: O1-C2-C3-C4 -93° | 0.00
2: O1-C2-C3-C4 -48° | 1.69
3: O1-C2-C3-C4 -98° | 4.37
4: O1-C2-C3-C4 3° | 6.31

**O=C[C@H]1CC[C@H]1C1CCC1**

1: O1-C2-C3-C4 -6°; C5-C6-C7-C8 -180° | 0.00
2: O1-C2-C3-C4 2°; C5-C6-C7-C8 44° | 3.41
3: O1-C2-C3-C4 -1°; C5-C6-C7-C8 -79° | 3.55
4: O1-C2-C3-C4 148°; C5-C6-C7-C8 -79° | 4.73
5: O1-C2-C3-C4 -174°; C5-C6-C7-C8 -66° | 8.02